**Heats of reaction (calculated, gas phase, 298.15 K, ±3 kJ/mol)**

{"reaction": "C=CCC(=O)Nc1cccc(C2CC2)c1 + Cl = O=C(CCCCl)Nc1cccc(C2CC2)c1", "type": "addition of hydrogen chloride to the C=C bond", "reaction_enthalpy_kj_per_mol": -65.7}
{"reaction": "C=CCC(=O)Nc1cccc(C2CC2)c1 + [H][H] = C=CCC(=O)Nc1cccc(CCC)c1", "type": "opening of the three-membered ring with hydrogen", "reaction_enthalpy_kj_per_mol": -150.0}